Calculated bonds broken and formed (isolated molecules, 298.15 K, bond dissociation enthalpies in kJ/mol, machine-learned potential, ±2 kJ/mol)

CSC=CCCl + C -> CC=CCCl + CS
Broken: C-S in CSC=CCCl 358.5, C-H in C 438.0
Formed: C-C in CC=CCCl 429.0, S-H in CS 360.3
ΔH = 796.5 - 789.3 = 7.2 kJ/mol

CCC1CCC(N)C1 + Cl -> NCl + CCC1CCCC1
Broken: N-C in CCC1CCC(N)C1 349.1, Cl-H in Cl 431.1
Formed: N-Cl in NCl 256.4, C-H in CCC1CCCC1 401.7
ΔH = 780.2 - 658.1 = 122.1 kJ/mol

COC(N)(CC=O)OC + C -> CCC=O + COC(N)OC
Broken: C-C in COC(N)(CC=O)OC 335.4, C-H in C 438.0
Formed: C-C in CCC=O 349.2, C-H in COC(N)OC 401.2
ΔH = 773.4 - 750.4 = 23.0 kJ/mol